**Computed conformers (isolated molecules, atoms numbered as in the SMILES, hydrogens last, ±0.4 kJ/mol)**

**CC[C@]1(/C=N\O)C[C@@H]1COc1ccc(SCCl)nn1**

conformer: shape | energy above the lowest (kJ/mol)
- 1: C1-C2-C3-C4 60°; C2-C3-C4-N5 79°; C4-N5-O6-H26 171°; C7-C8-C9-O10 -128°; C8-C9-O10-C11 -64° | 0.00
- 2: C1-C2-C3-C4 -56°; C2-C3-C4-N5 -73°; C4-N5-O6-H26 -179°; C7-C8-C9-O10 -143°; C8-C9-O10-C11 -74° | 7.26
- 3: C1-C2-C3-C4 69°; C2-C3-C4-N5 -173°; C4-N5-O6-H26 -180°; C7-C8-C9-O10 -145°; C8-C9-O10-C11 180° | 9.51
- 4: C1-C2-C3-C4 -67°; C2-C3-C4-N5 -178°; C4-N5-O6-H26 180°; C7-C8-C9-O10 -160°; C8-C9-O10-C11 -179° | 9.91
- 5: C1-C2-C3-C4 -64°; C2-C3-C4-N5 -73°; C4-N5-O6-H26 -179°; C7-C8-C9-O10 84°; C8-C9-O10-C11 -90° | 11.53

**CC[C@]1(/C=N/O)CC[C@@H](Cl)C1**

- 1: C1-C2-C3-C4 65°; C2-C3-C4-N5 -120°; C4-N5-O6-H18 -180° | 0.00
- 2: C1-C2-C3-C4 -60°; C2-C3-C4-N5 131°; C4-N5-O6-H18 180° | 0.15
- 3: C1-C2-C3-C4 175°; C2-C3-C4-N5 0°; C4-N5-O6-H18 180° | 1.54
- 4: C1-C2-C3-C4 -58°; C2-C3-C4-N5 -104°; C4-N5-O6-H18 178° | 3.38

**CC[C@]1(/C=N\O)CC[C@H](Cl)C1**

- 1: C1-C2-C3-C4 59°; C2-C3-C4-N5 68°; C4-N5-O6-H18 180° | 0.00
- 2: C1-C2-C3-C4 -60°; C2-C3-C4-N5 -68°; C4-N5-O6-H18 -179° | 2.91
- 3: C1-C2-C3-C4 -64°; C2-C3-C4-N5 -176°; C4-N5-O6-H18 180° | 3.29
- 4: C1-C2-C3-C4 -50°; C2-C3-C4-N5 -61°; C4-N5-O6-H18 -180° | 4.00
- 5: C1-C2-C3-C4 174°; C2-C3-C4-N5 176°; C4-N5-O6-H18 -180° | 4.05

**CC[C@]1(/C=N\O)CC[C@@H](Cl)C1**

- 1: C1-C2-C3-C4 -59°; C2-C3-C4-N5 -67°; C4-N5-O6-H18 -178° | 0.00
- 2: C1-C2-C3-C4 59°; C2-C3-C4-N5 68°; C4-N5-O6-H18 178° | 2.66
- 3: C1-C2-C3-C4 175°; C2-C3-C4-N5 -70°; C4-N5-O6-H18 -179° | 3.94
- 4: C1-C2-C3-C4 -57°; C2-C3-C4-N5 -62°; C4-N5-O6-H18 -180° | 4.87
- 5: C1-C2-C3-C4 -174°; C2-C3-C4-N5 71°; C4-N5-O6-H18 179° | 5.78

**CC[C@]1(/C=N/O)CCC[C@@H]2[C@H](C(=O)N[C@H]3C[C@@H]3N)CN(C)C[C@]21C**

- 1: C1-C2-C3-C4 54°; C2-C3-C4-N5 -98°; C4-N5-O6-H31 179°; C10-C11-C12-O13 -63°; C11-C12-N14-C15 12° | 0.00
- 2: C1-C2-C3-C4 -62°; C2-C3-C4-N5 -57°; C4-N5-O6-H31 -180°; C10-C11-C12-O13 -86°; C11-C12-N14-C15 -177° | 5.83
- 3: C1-C2-C3-C4 61°; C2-C3-C4-N5 -127°; C4-N5-O6-H31 -179°; C10-C11-C12-O13 -80°; C11-C12-N14-C15 -174° | 11.35
- 4: C1-C2-C3-C4 159°; C2-C3-C4-N5 -138°; C4-N5-O6-H31 -178°; C10-C11-C12-O13 -31°; C11-C12-N14-C15 180° | 16.70
- 5: C1-C2-C3-C4 -55°; C2-C3-C4-N5 -131°; C4-N5-O6-H31 -178°; C10-C11-C12-O13 -36°; C11-C12-N14-C15 173° | 20.44

**CC[C@]1(/C=N\O)CCC[C@H]2[C@@H](C(=O)N[C@H]3C[C@@H]3N)CN(C)C[C@]21C**

- 1: C1-C2-C3-C4 69°; C2-C3-C4-N5 -152°; C4-N5-O6-H31 179°; C10-C11-C12-O13 109°; C11-C12-N14-C15 175°; C2 on C3 axial; C4 on C3 equatorial; C11 on C10 equatorial; C22 on C23 axial; C24 on C23 equatorial; C9 on C10 axial; C12 on C11 equatorial; C21 on N20 equatorial; C24 on C23 axial; C3 on C23 equatorial | 0.00
- 2: C1-C2-C3-C4 69°; C2-C3-C4-N5 -153°; C4-N5-O6-H31 179°; C10-C11-C12-O13 -60°; C11-C12-N14-C15 -176°; C2 on C3 axial; C4 on C3 equatorial; C11 on C10 equatorial; C22 on C23 axial; C24 on C23 equatorial; C9 on C10 axial; C12 on C11 equatorial; C21 on N20 equatorial; C24 on C23 axial; C3 on C23 equatorial | 2.72
- 3: C1-C2-C3-C4 69°; C2-C3-C4-N5 -153°; C4-N5-O6-H31 179°; C10-C11-C12-O13 -59°; C11-C12-N14-C15 179°; C2 on C3 axial; C4 on C3 equatorial; C11 on C10 equatorial; C22 on C23 axial; C24 on C23 equatorial; C9 on C10 axial; C12 on C11 equatorial; C21 on N20 equatorial; C24 on C23 axial; C3 on C23 equatorial | 7.87
- 4: C1-C2-C3-C4 61°; C2-C3-C4-N5 28°; C4-N5-O6-H31 -179°; C10-C11-C12-O13 -57°; C11-C12-N14-C15 179°; C2 on C3 axial; C4 on C3 equatorial; C11 on C10 equatorial; C22 on C23 axial; C24 on C23 equatorial; C9 on C10 axial; C12 on C11 equatorial; C21 on N20 equatorial; C24 on C23 axial; C3 on C23 equatorial | 8.34
- 5: C1-C2-C3-C4 -29°; C2-C3-C4-N5 -58°; C4-N5-O6-H31 -180°; C10-C11-C12-O13 101°; C11-C12-N14-C15 -4°; C2 on C3 axial; C4 on C3 equatorial; C11 on C10 equatorial; C22 on C23 axial; C24 on C23 equatorial; C9 on C10 axial; C12 on C11 equatorial; C21 on N20 equatorial; C24 on C23 axial; C3 on C23 equatorial | 10.90